## Enthalpies of homolysis of O=[N+]([O-])c1cc(Cc2ccccc2)on1, calculated (isolated molecules, 298.15 K, machine-learned potential, ±3 kJ/mol)

bond: radicals formed; enthalpy of homolysis (kJ/mol)
C-H: O=[N+]([O-])c1[c]c(Cc2ccccc2)on1 + hydrogen atom ([H]); 519
C-H: O=[N+]([O-])c1cc(Cc2cc[c]cc2)on1 + hydrogen atom ([H]); 474
C-H: O=[N+]([O-])c1cc(Cc2c[c]ccc2)on1 + hydrogen atom ([H]); 473
C-H: O=[N+]([O-])c1cc(Cc2[c]cccc2)on1 + hydrogen atom ([H]); 473
C-C: O=[N+]([O-])c1c[c]on1 + benzyl radical ([CH2]c1ccccc1); 426
C-C: [CH2]c1cc([N+](=O)[O-])no1 + phenyl radical ([c]1ccccc1); 383
C-H: O=[N+]([O-])c1cc([CH]c2ccccc2)on1 + hydrogen atom ([H]); 344
C-N: O=[N+][O-] + [c]1cc(Cc2ccccc2)on1; 290